# Bonds broken and formed, computed (isolated molecules, 298.15 K, bond dissociation enthalpies in kJ/mol, ±2 kJ/mol)

CC(=O)C(C)(N)C#N + O -> CC(N)(O)C#N + CC=O: ΔH 50.3 kJ/mol
  broken: C-C in CC(=O)C(C)(N)C#N 269.5, O-H in O 496.4
  formed: C-O in CC(N)(O)C#N 342.7, C-H in CC=O 372.9

CC(=O)C(N)(C#N)Cc1ccco1 + Br -> N#CC(N)(Br)Cc1ccco1 + CC=O: ΔH 41.6 kJ/mol
  broken: C-C in CC(=O)C(N)(C#N)Cc1ccco1 272.6, Br-H in Br 364.7
  formed: C-Br in N#CC(N)(Br)Cc1ccco1 222.8, C-H in CC=O 372.9

CC(=O)CC(C)(N)C#N + [H][H] -> CC(C)=O + CC(N)C#N: ΔH -26.8 kJ/mol
  broken: C-C in CC(=O)CC(C)(N)C#N 287.7, H-H in [H][H] 435.4
  formed: C-H in CC(C)=O 403.2, C-H in CC(N)C#N 346.7

CC(=O)CC(N)(C#N)c1ccco1 + CCl -> C + CC(=O)CC(N)(C#N)c1cc(Cl)co1: ΔH -1.6 kJ/mol
  broken: H-C in CC(=O)CC(N)(C#N)c1ccco1 502.6, C-Cl in CCl 349.7
  formed: H-C in C 438.0, C-Cl in CC(=O)CC(N)(C#N)c1cc(Cl)co1 415.9